## Calculated heats of reaction (isolated molecules, 298.15 K, from a machine-learned potential, ±0.6 kcal/mol)

reaction,reaction enthalpy (kcal/mol)
NCCOC(=O)C(O)C(F)(F)F ⇌ NCCOC(=O)C(=O)C(F)(F)F + [H][H],30.7
C=CCC(=O)OC[N+](=O)[O-] + Br ⇌ CC(Br)CC(=O)OC[N+](=O)[O-],-19.4
CCS(=O)(=O)NCBr + C ⇌ CC + CS(=O)(=O)NCBr,4.1